**Bond lengths and angles (computed, isolated molecules, atoms numbered as in the SMILES, hydrogens last)**

C=C(C=O)CO/C=C/C

bond: length (Å)
C1=C2: 1.336
C2-C3: 1.473
C3=O4: 1.212
C2-C5: 1.494
C5-O6: 1.410
O6-C7: 1.361
C7=C8: 1.334
C8-C9: 1.497

angle: value (degrees)
C1-C2-C3: 119.0
C1-C2-C5: 125.1
C3-C2-C5: 115.9
C2-C3-O4: 123.4
C2-C5-O6: 109.3
C5-O6-C7: 115.6
O6-C7-C8: 127.9
C7-C8-C9: 121.7

C=C(C=O)CO/C=C\C

bond: length (Å)
C1=C2: 1.336
C2-C3: 1.473
C3=O4: 1.212
C2-C5: 1.493
C5-O6: 1.413
O6-C7: 1.367
C7=C8: 1.331
C8-C9: 1.495

angle: value (degrees)
C1-C2-C3: 119.0
C1-C2-C5: 124.8
C3-C2-C5: 116.2
C2-C3-O4: 123.5
C2-C5-O6: 109.3
C5-O6-C7: 113.7
O6-C7-C8: 122.0
C7-C8-C9: 124.7

Cc1ncc([C@H](O)/C(S)=N/O)nn1

bond: length (Å)
C1-C2: 1.491
C2:N3: 1.352
N3:C4: 1.314
C4:C5: 1.403
C5-C6: 1.516
C6-O7: 1.400
C6-C8: 1.514
C8-S9: 1.746
C8=N10: 1.278
N10-O11: 1.398
C5:N12: 1.316
N12:N13: 1.336
N13:C2: 1.328

angle: value (degrees)
C1-C2-N3: 117.3
C1-C2-N13: 117.3
N3-C2-N13: 125.5
C2-N3-C4: 115.7
N3-C4-C5: 120.5
C4-C5-C6: 123.3
C4-C5-N12: 120.6
C6-C5-N12: 116.0
C5-C6-O7: 110.7
C5-C6-C8: 109.6
O7-C6-C8: 111.2
C6-C8-S9: 120.2
C6-C8-N10: 115.9
S9-C8-N10: 123.8

Cc1ncc([C@H](O)/C(S)=N\O)nn1

bond: length (Å)
C1-C2: 1.491
C2:N3: 1.351
N3:C4: 1.315
C4:C5: 1.403
C5-C6: 1.515
C6-O7: 1.401
C6-C8: 1.522
C8-S9: 1.751
C8=N10: 1.279
N10-O11: 1.413
C5:N12: 1.317
N12:N13: 1.336
N13:C2: 1.328

angle: value (degrees)
C1-C2-N3: 117.2
C1-C2-N13: 117.4
N3-C2-N13: 125.4
C2-N3-C4: 115.9
N3-C4-C5: 120.4
C4-C5-C6: 123.9
C4-C5-N12: 120.6
C6-C5-N12: 115.5
C5-C6-O7: 110.7
C5-C6-C8: 109.6
O7-C6-C8: 110.8
C6-C8-S9: 119.3
C6-C8-N10: 124.9
S9-C8-N10: 115.8